Distorted molecules, calculated positions (Å) and forces (kcal/mol/Å, ±0.2). Atoms in the order of the SMILES, hydrogens last

CC/C=C/CC1CC1

Energy above the relaxed shape: 14.9 kcal/mol

{"atoms": ["C", "C", "C", "C", "C", "C", "C", "C", "H", "H", "H", "H", "H", "H", "H", "H", "H", "H", "H", "H", "H", "H"],
 "positions": [[-0.305, 0.308, -3.539], [-0.101, -0.922, -2.648], [-0.704, -0.713, -1.289], [-0.004, -0.702, -0.125], [-0.568, -0.449, 1.182], [0.046, 0.742, 1.871], [0.092, 0.787, 3.375], [1.391, 0.54, 2.592], [0.313, 1.159, -3.112], [0.131, 0.135, -4.569], [-1.332, 0.647, -3.632], [0.871, -1.218, -2.587], [-0.641, -1.752, -3.119], [-1.75, -0.49, -1.269], [1.042, -0.981, -0.193], [-1.623, -0.307, 1.157], [-0.409, -1.322, 1.871], [-0.039, 1.705, 1.286], [0.025, 1.811, 3.839], [-0.301, 0.047, 3.919], [2.112, 1.373, 2.524], [1.787, -0.402, 2.6]],
 "forces": [[50.1, 19.6, -11.2], [-84.6, 10.2, -6.6], [30.7, 4.1, 20.4], [-4.6, -17.0, -59.6], [7.0, -9.7, 51.7], [21.5, 19.3, -5.7], [47.8, 102.5, -44.9], [-38.3, 69.9, -5.2], [-19.4, -18.3, -10.1], [-15.3, 2.3, 23.5], [-2.0, -4.4, 1.9], [65.4, -12.0, 4.5], [1.2, -0.3, 0.4], [-13.8, 3.2, 1.3], [2.9, 4.8, 3.6], [-22.5, 1.4, -7.0], [-0.9, 11.3, -13.3], [-0.3, -25.7, 21.6], [-0.5, -30.7, -11.2], [-33.4, -63.9, 41.7], [-11.9, -15.2, 4.0], [21.0, -51.6, 0.2]]}

CS[C@@H]1CC[C@@H](Cl)CC1

Energy above the relaxed shape: 158.5 kcal/mol

{"atoms": ["C", "S", "C", "C", "C", "C", "Cl", "C", "C", "H", "H", "H", "H", "H", "H", "H", "H", "H", "H", "H", "H", "H"],
 "positions": [[-2.58, 1.928, -0.877], [-1.267, 1.257, -1.852], [-0.554, 0.104, -0.501], [0.062, 0.932, 0.654], [0.647, -0.136, 1.586], [1.879, -1.027, 0.872], [2.519, -2.083, 2.094], [1.193, -1.78, -0.263], [0.499, -0.843, -1.258], [-3.317, 1.122, -0.518], [-3.183, 2.41, -1.492], [-2.328, 2.347, 0.056], [-1.325, -0.434, -0.16], [-0.574, 1.45, 1.155], [0.971, 1.562, 0.187], [1.136, 0.499, 2.536], [0.061, -0.594, 1.913], [2.563, -0.476, 0.699], [1.942, -2.584, -0.862], [0.469, -2.155, 0.114], [0.071, -1.301, -2.069], [1.291, -0.167, -1.681]],
 "forces": [[-2.1, -105.7, 58.4], [20.7, -26.3, 25.0], [78.0, 62.4, -71.2], [148.6, -94.7, -114.6], [436.3, 323.4, -154.4], [-262.4, -114.9, 69.5], [7.0, -23.0, 16.1], [223.3, 73.8, -140.2], [47.7, 87.3, 55.8], [26.4, 8.7, -14.2], [-54.0, 73.3, -57.5], [15.3, 31.5, 12.8], [-70.2, -49.2, 27.8], [-92.4, 84.0, 64.1], [-51.4, -23.3, 26.9], [-21.6, -42.2, -53.3], [-358.5, -298.0, 197.2], [196.4, 165.7, -67.8], [-48.1, 48.4, 41.8], [-192.4, -140.4, 112.8], [-29.2, -33.5, -39.0], [-17.4, -7.2, 4.1]]}